# Computed enthalpies of isomers (gas phase, 298.15 K, ±0.2 kcal/mol)

## C11H21NS

isomer: relative enthalpy (kcal/mol)
CS[C@@H]1CC[C@@H]2CCNC[C@@H]2CC1: 1.2
CS[C@@H]1CC[C@H]2CCNC[C@@H]2CC1: 0.4
CS[C@@H]1CC[C@@H]2CCNC[C@H]2CC1: 0.1
CS[C@@H]1CC[C@H]2CCNC[C@H]2CC1: 0.0

## C6H6O2

C#C[C@@H]1C[C@@H]1C(=O)O: 2.2
C#C[C@@H]1C[C@H]1C(=O)O: 0.0

## C15H25NO2SSi

C#C[C@@H](C)C[Si](C)(C)[C@@]12CC[C@H]1CN(C(=O)OC)CS2: 9.5
C#C[C@@H](C)C[Si](C)(C)[C@]12CC[C@@H]1CN(C(=O)OC)CS2: 8.6
C#C[C@@H](C)C[Si](C)(C)[C@@]12CC[C@@H]1CN(C(=O)OC)CS2: 0.5
C#C[C@@H](C)C[Si](C)(C)[C@]12CC[C@H]1CN(C(=O)OC)CS2: 0.0